## Tautomers, computed (gas phase, 298.15 K, machine-learned potential, ±0.016 eV)

| tautomer A | tautomer B | ΔH (A to B) (eV) | ΔG (A to B) (eV) | B at equilibrium (%) |
| --- | --- | --- | --- | --- |
| N=C1CC=CC=C1C=O | Nc1ccccc1C=O | -1.378 | -1.347 | >99 |
| N=C1C=CC=CC1C=O | Nc1ccccc1C=O | -1.542 | -1.507 | >99 |
| N=C1CC=CC=C1O | Nc1ccccc1O | -0.915 | -0.902 | >99 |
| NC1=CC=CCC1=O | Nc1ccccc1O | -0.623 | -0.597 | >99 |
| NC1=CCC=CC1=O | Nc1ccccc1O | -0.589 | -0.580 | >99 |
| N=C1CCC=CC1=O | Nc1ccccc1O | -0.875 | -0.862 | >99 |
| N=C1CC=CC=C1S | Nc1ccccc1S | -1.116 | -1.093 | >99 |
| NC1=CC=CCC1=S | Nc1ccccc1S | -1.012 | -0.996 | >99 |
| N=C1CCC=CC1=S | Nc1ccccc1S | -1.198 | -1.195 | >99 |
| NC1=CCC=CC1=S | Nc1ccccc1S | -0.915 | -0.916 | >99 |
| OCC1=CC=CCC1=S | OCc1ccccc1S | -1.047 | -1.030 | >99 |
| O=C1CC=CC=C1F | Oc1ccccc1F | -0.878 | -0.837 | >99 |
| O=C1CC=CC=C1O | Oc1ccccc1O | -0.587 | -0.574 | >99 |
| O=C1C=CCC=C1O | Oc1ccccc1O | -0.521 | -0.524 | >99 |
| O=C1CC=CCC1=O | Oc1ccccc1O | -0.991 | -0.954 | >99 |
| O=C1C=CCCC1=O | Oc1ccccc1O | -0.831 | -0.801 | >99 |